# Enthalpies of homolysis, computed (gas phase, 298.15 K, ±1.9 kJ/mol)

## CC(C)OC(=O)CCl

bond: radicals formed, enthalpy of homolysis (kJ/mol)
- C-H: [CH2]C(C)OC(=O)CCl + hydrogen atom ([H]), 430.6
- C-O: CC(C)[O] + O=[C]CCl, 418.4
- C-H: C[C](C)OC(=O)CCl + hydrogen atom ([H]), 416.8
- C-O: isopropyl radical (C[CH]C) + [O]C(=O)CCl, 384.3
- C-H: CC(C)OC(=O)[CH]Cl + hydrogen atom ([H]), 383.3
- C-C: methyl radical ([CH3]) + C[CH]OC(=O)CCl, 377.4
- C-C: CC(C)O[C]=O + [CH2]Cl, 364.6
- C-Cl: [CH2]C(=O)OC(C)C + chlorine atom ([Cl]), 320.2

## CC(C)OC(=O)CS

- C-H: [CH2]C(C)OC(=O)CS + hydrogen atom ([H]), 430.3
- C-O: CC(C)[O] + O=[C]CS, 421.3
- C-H: C[C](C)OC(=O)CS + hydrogen atom ([H]), 415.9
- C-O: isopropyl radical (C[CH]C) + [O]C(=O)CS, 381.3
- C-C: methyl radical ([CH3]) + C[CH]OC(=O)CS, 376.4
- S-H: CC(C)OC(=O)C[S] + hydrogen atom ([H]), 366.3
- C-C: CC(C)O[C]=O + [CH2]S, 354.8
- C-H: CC(C)OC(=O)[CH]S + hydrogen atom ([H]), 351.7
- C-S: [CH2]C(=O)OC(C)C + sulfanyl radical ([SH]), 289.9

## CCC(=O)OC(C)C

- C-H: [CH2]C(C)OC(=O)CC + hydrogen atom ([H]), 430.5
- C-H: [CH2]CC(=O)OC(C)C + hydrogen atom ([H]), 425.8
- C-O: CC[C]=O + CC(C)[O], 423.9
- C-H: CCC(=O)O[C](C)C + hydrogen atom ([H]), 415.3
- C-H: C[CH]C(=O)OC(C)C + hydrogen atom ([H]), 391.7
- C-C: ethyl radical ([CH2]C) + CC(C)O[C]=O, 387.9
- C-O: CCC([O])=O + isopropyl radical (C[CH]C), 379.5
- C-C: C[CH]OC(=O)CC + methyl radical ([CH3]), 374.8
- C-C: methyl radical ([CH3]) + [CH2]C(=O)OC(C)C, 362.3

## CSCC(=O)OC(C)C

- C-H: [CH2]C(C)OC(=O)CSC + hydrogen atom ([H]), 431.4
- C-O: CSC[C]=O + CC(C)[O], 423.2
- C-H: CSCC(=O)O[C](C)C + hydrogen atom ([H]), 415.6
- C-H: [CH2]SCC(=O)OC(C)C + hydrogen atom ([H]), 395.5
- C-C: C[CH]OC(=O)CSC + methyl radical ([CH3]), 376.6
- C-O: CSCC([O])=O + isopropyl radical (C[CH]C), 370.1
- C-H: CS[CH]C(=O)OC(C)C + hydrogen atom ([H]), 361.5
- C-C: [CH2]SC + CC(C)O[C]=O, 353.3
- C-S: methyl radical ([CH3]) + CC(C)OC(=O)C[S], 314.6
- C-S: C[S] + [CH2]C(=O)OC(C)C, 287.4

## CSCC(C)OC(C)=O

- C-H: [CH2]C(CSC)OC(C)=O + hydrogen atom ([H]), 430.9
- C-O: CSCC(C)[O] + acetyl radical (C[C]=O), 423.2
- C-H: [CH2]C(=O)OC(C)CSC + hydrogen atom ([H]), 413.8
- C-H: CSC[C](C)OC(C)=O + hydrogen atom ([H]), 411.8
- C-C: CSCC(C)O[C]=O + methyl radical ([CH3]), 394.7
- C-H: [CH2]SCC(C)OC(C)=O + hydrogen atom ([H]), 392.6
- C-H: CS[CH]C(C)OC(C)=O + hydrogen atom ([H]), 391.7
- C-C: CSC[CH]OC(C)=O + methyl radical ([CH3]), 374.6
- C-O: C[CH]CSC + CC([O])=O, 374.5
- C-C: [CH2]SC + C[CH]OC(C)=O, 343.1
- C-S: C[S] + [CH2]C(C)OC(C)=O, 312.0
- C-S: methyl radical ([CH3]) + CC(=O)OC(C)C[S], 310.2

## C#CCCC(=O)OC=C

- C-H: [C]#CCCC(=O)OC=C + hydrogen atom ([H]), 558.1
- C-C: [C]#C + [CH2]CC(=O)OC=C, 522.7
- C-H: [CH]=COC(=O)CCC#C + hydrogen atom ([H]), 477.7
- C-H: C#CCCC(=O)O[C]=C + hydrogen atom ([H]), 472.7
- C-O: C#CCCC([O])=O + vinyl radical ([CH]=C), 424.7
- C-H: C#CC[CH]C(=O)OC=C + hydrogen atom ([H]), 397.4
- C-C: C#CC[CH2] + C=CO[C]=O, 395.6
- C-H: C#C[CH]CC(=O)OC=C + hydrogen atom ([H]), 375.1
- C-O: C#CCC[C]=O + C=C[O], 319.6
- C-C: C#C[CH2] + [CH2]C(=O)OC=C, 313.0

## C=COC(=O)CBr

- C-H: [CH]=COC(=O)CBr + hydrogen atom ([H]), 478.3
- C-H: C=[C]OC(=O)CBr + hydrogen atom ([H]), 474.6
- C-O: vinyl radical ([CH]=C) + [O]C(=O)CBr, 421.9
- C-H: C=COC(=O)[CH]Br + hydrogen atom ([H]), 387.3
- C-C: C=CO[C]=O + [CH2]Br, 372.1
- C-O: C=C[O] + O=[C]CBr, 307.7
- C-Br: [CH2]C(=O)OC=C + bromine atom ([Br]), 260.2

## C=COC(=O)CC#N

- C-H: [CH]=COC(=O)CC#N + hydrogen atom ([H]), 478.2
- C-H: C=[C]OC(=O)CC#N + hydrogen atom ([H]), 476.3
- C-C: [CH2]C(=O)OC=C + [C]#N, 468.5
- C-O: vinyl radical ([CH]=C) + N#CCC([O])=O, 428.2
- C-H: C=COC(=O)[CH]C#N + hydrogen atom ([H]), 378.9
- C-C: C=CO[C]=O + [CH2]C#N, 344.4
- C-O: C=C[O] + N#CC[C]=O, 319.8